# Proton affinities (computed, isolated molecules, 298.15 K, machine-learned potential, ±0.5 kcal/mol)

## CC(C)CC(=O)CC(F)(F)F

ion formed: atom | proton affinity (kcal/mol)
CC(C)CC(=[OH+])CC(F)(F)F: O | 192.0

## COC(=O)COC(=O)C(N)S

COC(=O)COC(=O)C([NH3+])S: N | 219.2
COC(=O)COC(=[OH+])C(N)S: O | 205.9
COC(=[OH+])COC(=O)C(N)S: O | 203.6

## N#Cc1ccc(NO)c(B(O)O)c1

[NH+]#Cc1ccc(NO)c(B(O)O)c1: N | 205.7
N#Cc1ccc([NH2+]O)c(B(O)O)c1: N | 205.1
N#Cc1ccc(NO)c(B(O)[OH2+])c1: O | 170.1

## Nc1cnc(Cc2ccccc2)cn1

Nc1c[nH+]c(Cc2ccccc2)cn1: N | 227.2
Nc1cnc(Cc2ccccc2)c[nH+]1: N | 221.8
[NH3+]c1cnc(Cc2ccccc2)cn1: N | 205.0